Calculated geometry (isolated molecules, Å, at the energy minimum):

**C=C[C@H]1CCC[C@H]2CCCC[C@H](/C=N/[C@@H]3CCC[C@H]3Cl)[C@H]21, C19H30ClN**

Rotational constants (GHz): 0.449, 0.165, 0.152

51
C=C[C@H]1CCC[C@H]2CCCC[C@H](/C=N/[C@@H]3CCC[C@H]3Cl)[C@H]21 C19H30ClN
C -2.998 1.155 -0.720
C -2.215 1.529 0.293
C -0.713 1.540 0.228
C -0.176 2.906 0.671
C -0.281 3.093 2.179
C 0.508 2.001 2.887
C 0.026 0.591 2.533
C -1.278 0.203 3.250
C -1.252 -1.244 3.736
C -1.288 -2.292 2.628
C -0.245 -2.144 1.519
C -0.517 -0.968 0.561
C -0.013 -1.345 -0.804
N 0.915 -0.733 -1.416
C 1.260 -1.202 -2.735
C 2.763 -1.416 -2.917
C 3.018 -1.263 -4.434
C 1.732 -0.633 -5.016
C 0.979 -0.142 -3.790
Cl -0.766 0.091 -4.081
C 0.004 0.403 1.008
H -4.076 1.189 -0.640
H -2.575 0.809 -1.655
H -2.685 1.882 1.205
H -0.447 1.391 -0.821
H -0.708 3.696 0.140
H 0.878 2.977 0.384
H 0.100 4.075 2.463
H -1.328 3.063 2.495
H 0.471 2.133 3.970
H 1.558 2.094 2.592
H 0.793 -0.088 2.917
H -1.417 0.855 4.116
H -2.147 0.354 2.608
H -2.099 -1.423 4.402
H -0.350 -1.387 4.338
H -1.176 -3.278 3.085
H -2.277 -2.281 2.159
H -0.260 -3.067 0.933
H 0.764 -2.067 1.933
H -1.606 -0.911 0.455
H -0.499 -2.220 -1.256
H 0.704 -2.111 -3.009
H 3.085 -2.379 -2.525
H 3.280 -0.640 -2.352
H 3.217 -2.223 -4.904
H 3.885 -0.632 -4.616
H 1.125 -1.385 -5.520
H 1.924 0.167 -5.727
H 1.355 0.817 -3.436
H 1.046 0.465 0.681

**C=C[C@H]1CCC[C@H]2CCCC[C@H](/C=N\[C@@H]3CCC[C@H]3Cl)[C@H]21, C19H30ClN**

Rotational constants (GHz): 0.480, 0.180, 0.147

51
C=C[C@H]1CCC[C@H]2CCCC[C@H](/C=N\[C@@H]3CCC[C@H]3Cl)[C@H]21 C19H30ClN
C -1.692 0.739 2.631
C -1.357 1.574 1.648
C 0.027 2.057 1.324
C 1.096 1.596 2.311
C 2.455 2.208 1.986
C 2.873 1.903 0.552
C 1.788 2.357 -0.423
C 2.211 2.348 -1.894
C 2.722 1.039 -2.480
C 1.691 -0.081 -2.529
C 1.312 -0.612 -1.150
C 0.246 0.177 -0.366
C -1.089 -0.047 -1.045
N -1.959 -0.956 -0.856
C -1.757 -1.971 0.166
C -1.437 -3.326 -0.509
C -2.749 -4.141 -0.511
C -3.837 -3.142 -0.108
C -3.119 -2.189 0.829
Cl -2.869 -2.963 2.436
C 0.427 1.701 -0.133
H -0.960 0.325 3.310
H -2.720 0.442 2.786
H -2.142 1.948 0.996
H -0.003 3.153 1.366
H 1.178 0.505 2.291
H 0.796 1.865 3.325
H 3.207 1.843 2.688
H 2.399 3.293 2.118
H 3.811 2.412 0.315
H 3.064 0.834 0.452
H 1.617 3.417 -0.193
H 1.364 2.695 -2.495
H 2.996 3.100 -2.011
H 3.593 0.694 -1.916
H 3.076 1.240 -3.494
H 2.102 -0.906 -3.114
H 0.799 0.258 -3.066
H 0.922 -1.627 -1.252
H 2.218 -0.701 -0.548
H 0.203 -0.297 0.615
H -1.329 0.665 -1.837
H -1.010 -1.696 0.910
H -1.076 -3.144 -1.520
H -0.650 -3.844 0.037
H -2.952 -4.596 -1.477
H -2.693 -4.940 0.226
H -4.155 -2.558 -0.972
H -4.710 -3.603 0.349
H -3.642 -1.258 1.019
H -0.287 2.212 -0.790